Electron affinities of radicals, computed (gas phase, 298.15 K, ±0.5 kcal/mol)

radical: anion; electron affinity (kcal/mol)
- CCc1ccc([O])cn1: CCc1ccc([O-])cn1; 56.3
- CCc1ccc([O])nc1: CCc1ccc([O-])nc1; 59.6
- CCc1ccc([S])nc1: CCc1ccc([S-])nc1; 58.1
- COc1ccc([O])cn1: COc1ccc([O-])cn1; 50.8
- CSc1ccc([NH])cn1: CSc1ccc([NH-])cn1; 41.9
- CSc1ccc([NH])nc1: CSc1ccc([NH-])nc1; 50.7